## Bond dissociation enthalpy by substituent, computed (isolated molecules, 298.15 K, machine-learned potential, ±0.5 kcal/mol)

substituent,molecule,product,bond dissociation enthalpy (kcal/mol)
4-fluorophenyl,CC(C)CC(CC=O)c1ccc(F)cc1,CC(C)C[CH]c1ccc(F)cc1 + [CH2]C=O,69.3
amino,CC(C)CC(N)CC=O,CC(C)C[CH]N + [CH2]C=O,76.2
nitro,CC(C)CC(CC=O)[N+](=O)[O-],CC(C)C[CH][N+](=O)[O-] + [CH2]C=O,78.2
methyl,CC(C)CC(C)CC=O,C[CH]CC(C)C + [CH2]C=O,80.7
benzyl,CC(C)CC(CC=O)Cc1ccccc1,CC(C)C[CH]Cc1ccccc1 + [CH2]C=O,81.1
H,CC(C)CCCC=O,[CH2]CC(C)C + [CH2]C=O,82.5

substituent,molecule,product,bond dissociation enthalpy (kcal/mol)
4-methylphenyl,Cc1ccc(CCC(=O)O)cc1,Cc1ccc([CH]CC(=O)O)cc1 + [H],88.2
4-pyridyl,O=C(O)CCc1ccncc1,O=C(O)C[CH]c1ccncc1 + [H],89.1
phenyl,O=C(O)CCc1ccccc1,O=C(O)C[CH]c1ccccc1 + [H],89.2
4-(trifluoromethyl)phenyl,O=C(O)CCc1ccc(C(F)(F)F)cc1,O=C(O)C[CH]c1ccc(C(F)(F)F)cc1 + [H],89.4
amino,NCCC(=O)O,N[CH]CC(=O)O + [H],92.2
methylthio,CSCCC(=O)O,CS[CH]CC(=O)O + [H],92.9
acetamido,CC(=O)NCCC(=O)O,CC(=O)N[CH]CC(=O)O + [H],94.1
trimethylsilyl,C[Si](C)(C)CCC(=O)O,C[Si](C)(C)[CH]CC(=O)O + [H],98.0
nitro,O=C(O)CC[N+](=O)[O-],O=C(O)C[CH][N+](=O)[O-] + [H],99.0
chloromethyl,O=C(O)CCCCl,O=C(O)C[CH]CCl + [H],99.5
trifluoromethoxy,O=C(O)CCOC(F)(F)F,O=C(O)C[CH]OC(F)(F)F + [H],99.6
isopropyl,CC(C)CCC(=O)O,CC(C)[CH]CC(=O)O + [H],99.6